# Geometry and vibrations of FCCc1cccc([C@H]2CO2)c1, C10H11FO (calculated, isolated molecules, Å, at the energy minimum)

23
FCCc1cccc([C@H]2CO2)c1 C10H11FO
H 2.8946 1.7059 -0.9739
C 2.1940 2.2759 -0.3638
H 1.3573 2.5951 -0.9848
O -3.1760 0.3732 -0.4653
C -2.5229 -0.8966 -0.4587
H -4.3890 -0.8956 0.7345
H -2.9252 -1.6035 -1.1758
H -0.8228 -2.8912 -1.0710
C -0.3816 0.2287 0.1727
C -1.0448 -0.8914 -0.3242
C 1.7196 -0.9199 -0.0033
H 2.7944 -0.9345 0.1264
F 2.8503 3.4139 0.0833
H -2.9207 -0.1635 1.5730
C 1.0670 -2.0375 -0.5081
H 1.0462 2.0766 1.4222
C 1.0006 0.2262 0.3399
H 2.5722 1.1942 1.4356
C -0.3133 -2.0227 -0.6744
C 1.7134 1.4611 0.8194
H 1.6332 -2.9187 -0.7744
C -3.3894 -0.4883 0.6521
H -0.9571 1.1126 0.4186

Harmonic vibrations (cm^-1): 30, 59, 96, 100, 146, 168, 279, 334, 341, 352, 411, 473, 576, 586, 638, 716, 742, 798, 808, 863, 876, 921, 925, 952, 994, 1017, 1021, 1061, 1061, 1085, 1102, 1115, 1154, 1173, 1185, 1186, 1232, 1259, 1282, 1308, 1318, 1333, 1345, 1425, 1431, 1482, 1501, 1520, 1526, 1534, 1640, 1660, 3053, 3061, 3099, 3107, 3123, 3138, 3172, 3176, 3178, 3201, 3206
Zero-point energy: 494 kJ/mol
Entropy at 298.15 K (vibrations below 60 cm^-1 counted as 60): 437.3 J/(mol K)
Rotational constants (GHz): 1.511, 0.511, 0.405